Conformers (computed, isolated molecules, atoms numbered as in the SMILES, hydrogens last, ±0.1 kcal/mol)

O=C(O)[C@H]1C(=O)OC[C@@H]1Cl:

conformer	shape	ΔE (kcal/mol)
1	O1-C2-O3-H11 3°; O1-C2-C4-C5 -87°	0.00
2	O1-C2-O3-H11 167°; O1-C2-C4-C5 -141°; hydrogen bond O3-H···O6 1.87 Å	0.17
3	O1-C2-O3-H11 172°; O1-C2-C4-C5 -133°; hydrogen bond O3-H···O6 2.02 Å	0.34
4	O1-C2-O3-H11 -2°; O1-C2-C4-C5 109°	1.13
5	O1-C2-O3-H11 -2°; O1-C2-C4-C5 117°	1.63

N[C@H]1CC[C@@H]2[C@H](CC[C@H]2F)[C@H]1[C@@H](NC1CCC1)C(F)(F)F:

conformer	shape	ΔE (kcal/mol)
1	H22-N1-C2-C3 -47°; C6-C11-C12-N13 54°; C11-C12-N13-C14 -169°; C12-N13-C14-C15 163°; C11-C12-C18-F19 159°; N1 on C2 axial; C9 on C5 equatorial; C7 on C6 equatorial; C12 on C11 equatorial; hydrogen bond N13-H···N1 2.18 Å	0.00
2	H22-N1-C2-C3 65°; C6-C11-C12-N13 70°; C11-C12-N13-C14 -94°; C12-N13-C14-C15 -169°; C11-C12-C18-F19 -75°; N1 on C2 axial; C9 on C5 equatorial; C7 on C6 equatorial; C12 on C11 equatorial; hydrogen bond N1-H···N13 2.17 Å	2.45
3	H22-N1-C2-C3 158°; C6-C11-C12-N13 49°; C11-C12-N13-C14 -163°; C12-N13-C14-C15 162°; C11-C12-C18-F19 41°; N1 on C2 axial; C9 on C5 equatorial; C7 on C6 equatorial; C12 on C11 equatorial	3.20
4	H22-N1-C2-C3 -164°; C6-C11-C12-N13 67°; C11-C12-N13-C14 -98°; C12-N13-C14-C15 -167°; C11-C12-C18-F19 -76°; N1 on C2 axial; C9 on C5 equatorial; C7 on C6 equatorial; C12 on C11 equatorial; hydrogen bond N1-H···N13 2.19 Å	4.34
5	H22-N1-C2-C3 -47°; C6-C11-C12-N13 -161°; C11-C12-N13-C14 -145°; C12-N13-C14-C15 76°; C11-C12-C18-F19 -175°; N1 on C2 axial; C9 on C5 equatorial; C7 on C6 equatorial; C12 on C11 equatorial	5.48

NN[C@H]1OCN[C@](F)(OC(=O)c2cncnc2S(N)(=O)=O)[C@]1(F)Br:

conformer	shape	ΔE (kcal/mol)
1	H25-N1-N2-C3 93°; N1-N2-C3-O4 140°; N6-C7-O9-C10 61°; C7-O9-C10-O11 -5°; O9-C10-C12-C13 -130°; N2 on C3 equatorial; F8 on C7 equatorial; O9 on C7 axial; F23 on C22 axial; Br24 on C22 equatorial; hydrogen bond N6-H···O11 2.29 Å	0.00
2	H25-N1-N2-C3 86°; N1-N2-C3-O4 54°; N6-C7-O9-C10 53°; C7-O9-C10-O11 10°; O9-C10-C12-C13 -48°; hydrogen bond N6-H···O11 2.16 Å; hydrogen bond N19-H···O11 2.25 Å	0.95
3	H25-N1-N2-C3 37°; N1-N2-C3-O4 76°; N6-C7-O9-C10 55°; C7-O9-C10-O11 11°; O9-C10-C12-C13 -64°; N2 on C3 axial; F8 on C7 axial; O9 on C7 equatorial; F23 on C22 equatorial; Br24 on C22 axial	1.17
4	H25-N1-N2-C3 37°; N1-N2-C3-O4 76°; N6-C7-O9-C10 154°; C7-O9-C10-O11 13°; O9-C10-C12-C13 -151°; N2 on C3 axial; F8 on C7 axial; O9 on C7 equatorial; F23 on C22 equatorial; Br24 on C22 axial; hydrogen bond N19-H···N6 2.22 Å	1.63
5	H25-N1-N2-C3 -85°; N1-N2-C3-O4 65°; N6-C7-O9-C10 -26°; C7-O9-C10-O11 -4°; O9-C10-C12-C13 -40°; N2 on C3 axial; F8 on C7 axial; O9 on C7 equatorial; F23 on C22 equatorial; Br24 on C22 axial; hydrogen bond N6-H···O11 2.05 Å; hydrogen bond N19-H···O11 2.10 Å	2.23